Computed conformers (gas phase, atoms numbered as in the SMILES, hydrogens last, machine-learned potential, ±0.4 kJ/mol)

C[C@@H]1C[C@@H]2CCN[C@@]2(OC(=O)N2CCCCC2)O[C@H]1C=O:

conformer: shape, ΔE (kJ/mol)
1: N7-C8-O9-C10 60°; C8-O9-C10-O11 -14°; O9-C10-N12-C13 -12°; O18-C19-C20-O21 -154°; C1 on C2 equatorial; C5 on C4 equatorial; N7 on C8 equatorial; O9 on C8 axial; C20 on C19 equatorial; hydrogen bond N7-H···O11 2.11 Å, 0.00
2: N7-C8-O9-C10 58°; C8-O9-C10-O11 -10°; O9-C10-N12-C13 -175°; O18-C19-C20-O21 146°; C1 on C2 equatorial; C5 on C4 equatorial; N7 on C8 equatorial; O9 on C8 axial; C20 on C19 equatorial; hydrogen bond N7-H···O11 2.11 Å, 2.67
3: N7-C8-O9-C10 57°; C8-O9-C10-O11 -10°; O9-C10-N12-C13 -5°; O18-C19-C20-O21 -154°; C1 on C2 equatorial; C5 on C4 equatorial; N7 on C8 equatorial; O9 on C8 axial; C20 on C19 equatorial; hydrogen bond N7-H···O11 2.10 Å, 19.70
4: N7-C8-O9-C10 56°; C8-O9-C10-O11 -6°; O9-C10-N12-C13 -178°; O18-C19-C20-O21 144°; C1 on C2 equatorial; C5 on C4 equatorial; N7 on C8 equatorial; O9 on C8 axial; C20 on C19 equatorial; hydrogen bond N7-H···O11 2.12 Å, 22.29

C[C@@H]1C[C@@H]2CCN[C@]2(OC(=O)N2CCCCC2)O[C@@H]1C=O:

1: N7-C8-O9-C10 -56°; C8-O9-C10-O11 4°; O9-C10-N12-C13 -168°; O18-C19-C20-O21 150°, 0.00
2: N7-C8-O9-C10 -57°; C8-O9-C10-O11 20°; O9-C10-N12-C13 9°; O18-C19-C20-O21 -147°; C1 on C2 equatorial; C5 on C4 equatorial; N7 on C8 axial; O9 on C8 equatorial; C20 on C19 axial; hydrogen bond N7-H···O11 2.05 Å, 6.54
3: N7-C8-O9-C10 179°; C8-O9-C10-O11 -4°; O9-C10-N12-C13 -176°; O18-C19-C20-O21 -170°, 7.91
4: N7-C8-O9-C10 179°; C8-O9-C10-O11 -14°; O9-C10-N12-C13 2°; O18-C19-C20-O21 74°; C1 on C2 equatorial; C5 on C4 equatorial; N7 on C8 axial; O9 on C8 equatorial; C20 on C19 axial, 10.31
5: N7-C8-O9-C10 180°; C8-O9-C10-O11 -10°; O9-C10-N12-C13 170°; O18-C19-C20-O21 0°, 14.40

C[C@@H]1C[C@H]2CCN[C@@]2(OC(=O)N2CCCCC2)O[C@@H]1C=O:

1: N7-C8-O9-C10 55°; C8-O9-C10-O11 -7°; O9-C10-N12-C13 166°; O18-C19-C20-O21 -139°; C1 on C2 equatorial; C5 on C4 axial; N7 on C8 equatorial; O9 on C8 axial; C20 on C19 axial; hydrogen bond N7-H···O11 2.19 Å, 0.00
2: N7-C8-O9-C10 56°; C8-O9-C10-O11 -9°; O9-C10-N12-C13 174°; O18-C19-C20-O21 -139°; C1 on C2 equatorial; C5 on C4 axial; N7 on C8 equatorial; O9 on C8 axial; C20 on C19 axial; hydrogen bond N7-H···O11 2.19 Å, 0.10
3: N7-C8-O9-C10 56°; C8-O9-C10-O11 -13°; O9-C10-N12-C13 11°; O18-C19-C20-O21 149°; hydrogen bond N7-H···O11 2.06 Å, 9.45
4: N7-C8-O9-C10 55°; C8-O9-C10-O11 -11°; O9-C10-N12-C13 1°; O18-C19-C20-O21 -164°; C1 on C2 axial; C5 on C4 equatorial; N7 on C8 axial; O9 on C8 equatorial; C20 on C19 equatorial; hydrogen bond N7-H···O11 2.07 Å, 12.88
5: N7-C8-O9-C10 -179°; C8-O9-C10-O11 9°; O9-C10-N12-C13 -169°; O18-C19-C20-O21 145°, 13.21

C[C@@H]1C[C@@H]2CCO[C@@]3(C)CCCC[C@H]3[C@H]2CO1:

1: differs in other angles, 0.00
2: C1 on C2 equatorial; C5 on C4 equatorial; C14 on C15 equatorial; O7 on C8 equatorial; C9 on C8 axial; C15 on C14 axial, 3.33
3: differs in other angles, 27.02
4: differs in other angles, 29.02
5: differs in other angles, 31.89

C[C@@H]1C[C@@H]2CCO[C@]3(C)CCCC[C@@H]3[C@H]2CO1:

1: C1 on C2 equatorial; C5 on C4 equatorial; C14 on C15 equatorial; O7 on C8 axial; C9 on C8 equatorial; C15 on C14 equatorial, 0.00
2: differs in other angles, 15.47
3: differs in other angles, 20.79

C[C@@H]1C[C@H]2CCO[C@@]3(C)CCCC[C@@H]3[C@@H]2CO1:

1: differs in other angles, 0.00
2: differs in other angles, 25.51
3: differs in other angles, 25.62